## Tautomers (computed, gas phase, 298.15 K, from a machine-learned potential, ±0.5 kcal/mol)

| tautomer A | tautomer B | ΔH (A to B) (kcal/mol) | ΔG (A to B) (kcal/mol) | B at equilibrium (%) |
| --- | --- | --- | --- | --- |
| O=C(O)C1CN(C(=O)O)CCO1 | O=C(O)N1CCOC(=C(O)O)C1 | 23.6 | 22.8 | <1 |
| O=C(O)C1CN(Cc2ccccc2)CCO1 | OC(O)=C1CN(Cc2ccccc2)CCO1 | 24.5 | 23.7 | <1 |
| O=C(O)C1CN(Cl)CCO1 | OC(O)=C1CN(Cl)CCO1 | 23.1 | 22.3 | <1 |
| O=C(O)C1CN(F)CCO1 | OC(O)=C1CN(F)CCO1 | 22.8 | 22.1 | <1 |
| O=C(O)C1CN(O)CCO1 | OC(O)=C1CN(O)CCO1 | 23.6 | 22.9 | <1 |
| O=C(O)C1CN(S)CCO1 | OC(O)=C1CN(S)CCO1 | 22.6 | 21.8 | <1 |
| O=C(O)C1CNCCO1 | OC(O)=C1CNCCO1 | 23.9 | 23.0 | <1 |
| O=CC1CN(C(=O)O)CCO1 | O=C(O)N1CCOC(=CO)C1 | 5.3 | 5.9 | <1 |